Electron affinities of radicals (calculated, isolated molecules, 298.15 K, ±2 kJ/mol):

radical: anion, electron affinity (kJ/mol)
- CC(C)CC(C)[CH]C#N: CC(C)CC(C)[CH-]C#N, 144.0
- CC(=O)OCC(C)CC[O]: CC(=O)OCC(C)CC[O-], 203.6
- [CH2]C(=O)OCC(C)CCO: [CH2-]C(=O)OCC(C)CCO, 212.8